**Bonds broken and formed, computed (isolated molecules, 298.15 K, bond dissociation enthalpies in kJ/mol, ±2 kJ/mol)**

CSCC(=O)N(C)CC(=O)O + hydrogen chloride (Cl) -> O=C(O)Cl + CSCC(=O)N(C)C; broken C-C in CSCC(=O)N(C)CC(=O)O 358, Cl-H in hydrogen chloride (Cl) 431; formed C-Cl in O=C(O)Cl 352, C-H in CSCC(=O)N(C)C 389; ΔH 789 - 741 = 48 kJ/mol

CC(=O)OC1CC(C(C)=O)C(=O)O1 + hydrogen bromide (Br) -> CC(=O)OBr + CC(=O)C1CCOC1=O; broken O-C in CC(=O)OC1CC(C(C)=O)C(=O)O1 384, Br-H in hydrogen bromide (Br) 365; formed O-Br in CC(=O)OBr 178, C-H in CC(=O)C1CCOC1=O 410; ΔH 749 - 588 = 161 kJ/mol